**Bird cut from lithium fluoride, Li14F14, computed**

Root-mean-square spreads of the atoms along three axes (Å): as cut 2.7 × 2.4 × 1.4, relaxed 2.9 × 1.7 × 1.2

Energy released: 16.2 eV, ±2%

**Cup cut from magnesium oxide, Mg31O31, heated, 1.5 ps at each temperature**

temperature (K)	bonds left from before heating	pieces	outcome
300	99%	1	holds its shape
700	98%	1	holds its shape
1100	98%	1	bends but holds
1600	92%	1	bends but holds
2200	78%	1	rearranges